Geometry (computed, gas phase, Å, at the energy minimum)

16
C5H8O2S
H -0.5478 2.7850 0.5906
H -2.9379 0.8627 0.5641
H -1.1659 -0.6445 1.5892
O 0.4665 0.4997 0.8785
S 0.6509 -1.9762 -0.2128
O 0.0416 -2.6367 -1.3892
H 2.2812 -1.0102 -1.6461
H -2.3340 3.2200 0.3419
C -0.9151 0.1099 0.8506
C 0.0188 -0.2932 -0.2052
C -1.9059 1.1837 0.6282
C -1.5780 2.4686 0.5116
H 2.7174 -0.8344 0.0914
C 2.3182 -1.4980 -0.6737
H -0.0171 0.1733 -1.1865
H 2.9071 -2.4095 -0.7324
SMILES: C=C[C@@H]1O[C@H]1[S@](C)=O

14
C4H8OSi
C 0.7215 -0.6498 0.9332
H 2.7086 1.1113 0.2737
C -1.0493 0.1184 -0.8098
H 0.6054 2.1078 0.9181
H -2.0352 0.5889 -2.6128
O -0.6230 -0.7831 1.4556
C -0.4328 -0.9090 0.0468
H 2.0228 1.0929 2.5758
H 1.3335 -1.5268 1.1357
H -1.0439 1.1350 -0.4388
H -1.6198 -1.1928 -2.3559
C -1.5981 -0.1754 -1.9883
H -0.5389 -1.9269 -0.3153
Si 1.5493 1.0095 1.1820
SMILES: C=C[C@@H]1O[C@@H]1[SiH3]

14
C4H8OSi
O -0.6552 0.4311 1.3460
H -1.7967 3.1577 -0.2231
H 1.2237 0.2765 0.3809
Si -0.7101 2.2988 -0.7272
H -0.7215 -2.1399 0.5611
C 0.2467 -0.1942 0.4329
C -0.9164 0.5618 -0.0738
H 1.3248 -3.4688 0.2794
C 1.3529 -2.3897 0.2870
H 2.3177 -1.9145 0.1696
C 0.2442 -1.6658 0.4328
H -1.7555 -0.0451 -0.4048
H -0.7471 2.2878 -2.2031
H 0.5925 2.8043 -0.2578
SMILES: C=C[C@@H]1O[C@H]1[SiH3]

23
C7H14OSi
H -2.2078 0.5207 0.1627
C 1.1379 -0.2653 -0.6426
H -0.0441 0.5349 2.2928
H -0.7321 -1.0069 2.8066
C 0.5826 3.4460 -0.7221
H -1.9661 -0.4294 -1.3087
C 0.2532 2.1659 -0.8931
C -0.1044 -2.8659 0.1676
H -0.1652 4.1989 -0.5234
H 2.2623 1.4863 -1.3209
H -2.6922 -1.1699 0.1186
H -0.8536 -3.3889 0.7637
O 0.8760 0.0627 -2.0336
C 1.2548 1.1176 -1.1508
H 0.8782 -3.2201 0.4824
C -1.9335 -0.4621 -0.2194
C 0.0179 -0.5463 2.1617
H 1.6142 3.7689 -0.7733
H 0.9992 -0.8697 2.5116
H -0.2450 -3.1531 -0.8751
H -0.7810 1.8521 -0.8569
Si -0.2549 -1.0172 0.3764
H 2.1035 -0.7594 -0.5242
SMILES: C=C[C@@H]1O[C@@H]1[Si](C)(C)C

24
C11H9F3O
C 2.7193 0.6835 -0.9430
H 2.8853 -1.1168 1.0994
C -2.0652 0.4531 -0.7207
H 1.4811 2.4890 -1.0097
F -4.0826 -1.4722 -0.1302
H -2.8969 0.5164 -1.4079
H 3.4171 1.1520 -1.6308
F -3.5285 -1.5124 1.9520
H 2.6355 -1.2396 -1.9524
C 0.0723 0.2751 1.0535
C -2.2234 -0.1833 0.5086
C 1.5433 1.5001 -0.5659
C -3.5697 -0.7368 0.8657
C 2.7044 -0.7927 -0.9676
H 2.7860 -2.6347 0.0401
C 0.2414 0.9083 -0.1720
C -1.1613 -0.2688 1.3970
H -1.2939 -0.7571 2.3509
C -0.8376 1.0011 -1.0535
C 2.7929 -1.5579 0.1176
H -0.7123 1.5007 -2.0053
O 2.6426 1.3327 0.3238
H 0.9059 0.2202 1.7370
F -4.4556 0.2399 1.1133
SMILES: C=C[C@@H]1O[C@@H]1c1ccc(C(F)(F)F)cc1

14
C5H7BrO
C 0.4404 -0.4604 -1.1833
H -1.8039 -0.2926 1.9180
C 0.1172 0.9119 -1.5427
H 0.9967 -1.7522 0.3904
C 0.1806 0.0078 1.2745
H 0.4754 -1.1751 -1.9975
H -0.3429 1.6036 -0.8519
H -0.8483 1.0094 2.8148
H -0.7389 -1.5773 0.1768
Br -0.3417 1.3482 -3.3513
H 1.0923 0.5754 1.4170
O 1.4490 0.5714 -1.2983
C -0.8794 0.2563 2.0413
C 0.2035 -1.0264 0.1923
SMILES: C=CC[C@@H]1O[C@H]1Br